Conformers, computed (gas phase, atoms numbered as in the SMILES, hydrogens last, machine-learned potential, ±0.1 kcal/mol)

O=N[C@H](CCO)C(F)F:

conformer	shape	energy above the lowest (kcal/mol)
1	O1-N2-C3-C4 120°; N2-C3-C4-C5 166°; C3-C4-C5-O6 -60°; C4-C5-O6-H15 168°; N2-C3-C7-F8 -160°	0.00
2	O1-N2-C3-C4 -108°; N2-C3-C4-C5 68°; C3-C4-C5-O6 176°; C4-C5-O6-H15 176°; N2-C3-C7-F8 -64°	0.04
3	O1-N2-C3-C4 -104°; N2-C3-C4-C5 77°; C3-C4-C5-O6 64°; C4-C5-O6-H15 -171°; N2-C3-C7-F8 61°	0.05
4	O1-N2-C3-C4 -111°; N2-C3-C4-C5 69°; C3-C4-C5-O6 176°; C4-C5-O6-H15 71°; N2-C3-C7-F8 -64°	0.50
5	O1-N2-C3-C4 107°; N2-C3-C4-C5 64°; C3-C4-C5-O6 61°; C4-C5-O6-H15 -175°; N2-C3-C7-F8 -64°	0.52

CN(C)N[C@H](C(N)=O)C(=O)O:

conformer	shape	energy above the lowest (kcal/mol)
1	C1-N2-N4-C5 -83°; N2-N4-C5-C6 -113°; N4-C5-C6-N7 5°; C5-C6-N7-H20 -5°; N4-C5-C9-O10 -15°; hydrogen bond N4-H···O10 2.15 Å; hydrogen bond O11-H···O8 1.73 Å	0.00
2	C1-N2-N4-C5 -79°; N2-N4-C5-C6 -77°; N4-C5-C6-N7 35°; C5-C6-N7-H20 177°; N4-C5-C9-O10 -33°; hydrogen bond N4-H···O10 2.14 Å; hydrogen bond O11-H···O8 1.63 Å	0.40
3	C1-N2-N4-C5 -158°; N2-N4-C5-C6 -160°; N4-C5-C6-N7 -149°; C5-C6-N7-H20 179°; N4-C5-C9-O10 144°; hydrogen bond N7-H···O10 1.89 Å	0.41
4	C1-N2-N4-C5 158°; N2-N4-C5-C6 89°; N4-C5-C6-N7 -167°; C5-C6-N7-H20 -173°; N4-C5-C9-O10 -166°; hydrogen bond N7-H···O10 2.01 Å	0.99
5	C1-N2-N4-C5 -72°; N2-N4-C5-C6 -114°; N4-C5-C6-N7 -173°; C5-C6-N7-H20 174°; N4-C5-C9-O10 -179°; hydrogen bond N4-H···O8 2.11 Å; hydrogen bond N7-H···O10 2.05 Å	2.07

COC(=O)CC(=O)/N=C\CCO:

conformer	shape	energy above the lowest (kcal/mol)
1	C1-O2-C3-O4 1°; O2-C3-C5-C6 -169°; C3-C5-C6-O7 -117°; C5-C6-N8-C9 -125°; N8-C9-C10-C11 -105°; hydrogen bond O12-H···O7 1.98 Å	0.00
2	C1-O2-C3-O4 -2°; O2-C3-C5-C6 -110°; C3-C5-C6-O7 -174°; C5-C6-N8-C9 -120°; N8-C9-C10-C11 64°; hydrogen bond O12-H···O4 1.93 Å	0.80
3	C1-O2-C3-O4 0°; O2-C3-C5-C6 41°; C3-C5-C6-O7 -129°; C5-C6-N8-C9 -126°; N8-C9-C10-C11 -105°; hydrogen bond O12-H···O7 1.97 Å	1.12
4	C1-O2-C3-O4 1°; O2-C3-C5-C6 -163°; C3-C5-C6-O7 -123°; C5-C6-N8-C9 -121°; N8-C9-C10-C11 129°	2.10

C[C@H](CCF)Cc1ccccc1:

conformer	shape	energy above the lowest (kcal/mol)
1	C1-C2-C3-C4 63°; C2-C3-C4-F5 59°; C1-C2-C6-C7 -63°; C2-C6-C7-C8 108°	0.00
2	C1-C2-C3-C4 174°; C2-C3-C4-F5 -58°; C1-C2-C6-C7 -62°; C2-C6-C7-C8 -71°	0.09
3	C1-C2-C3-C4 65°; C2-C3-C4-F5 -75°; C1-C2-C6-C7 -173°; C2-C6-C7-C8 71°	0.46
4	C1-C2-C3-C4 169°; C2-C3-C4-F5 -60°; C1-C2-C6-C7 64°; C2-C6-C7-C8 -86°	0.50
5	C1-C2-C3-C4 171°; C2-C3-C4-F5 -174°; C1-C2-C6-C7 -61°; C2-C6-C7-C8 -72°	0.80

C#CC/C=N\C(=O)C[N+](=O)[O-]:

conformer	shape	energy above the lowest (kcal/mol)
1	C2-C3-C4-N5 -141°; C4-N5-C6-O7 73°; N5-C6-C8-N9 44°; C6-C8-N9-O10 -133°	0.00
2	C2-C3-C4-N5 -149°; C4-N5-C6-O7 -68°; N5-C6-C8-N9 -47°; C6-C8-N9-O10 -48°	0.31
3	C2-C3-C4-N5 134°; C4-N5-C6-O7 64°; N5-C6-C8-N9 171°; C6-C8-N9-O10 -80°	1.33
4	C2-C3-C4-N5 -142°; C4-N5-C6-O7 -63°; N5-C6-C8-N9 -173°; C6-C8-N9-O10 -98°	1.33
5	C2-C3-C4-N5 -153°; C4-N5-C6-O7 -68°; N5-C6-C8-N9 -132°; C6-C8-N9-O10 -127°	1.47

Cc1ccc(C[C@H](CC=O)[C@H]2CO2)cc1:

conformer	shape	energy above the lowest (kcal/mol)
1	C4-C5-C6-C7 109°; C5-C6-C7-C8 -63°; C6-C7-C8-C9 164°; C7-C8-C9-O10 -8°; C6-C7-C11-C12 -139°	0.00
2	C4-C5-C6-C7 -95°; C5-C6-C7-C8 61°; C6-C7-C8-C9 164°; C7-C8-C9-O10 -8°; C6-C7-C11-C12 -132°	0.12
3	C4-C5-C6-C7 83°; C5-C6-C7-C8 57°; C6-C7-C8-C9 67°; C7-C8-C9-O10 7°; C6-C7-C11-C12 -135°	0.16
4	C4-C5-C6-C7 84°; C5-C6-C7-C8 54°; C6-C7-C8-C9 70°; C7-C8-C9-O10 1°; C6-C7-C11-C12 98°	0.27
5	C4-C5-C6-C7 -89°; C5-C6-C7-C8 62°; C6-C7-C8-C9 69°; C7-C8-C9-O10 -116°; C6-C7-C11-C12 99°	0.80